Geometry, calculated (gas phase, Å, at the energy minimum)

COC(=O)/C=C/C=C/C=O, C7H8O3:

18
COC(=O)/C=C/C=C/C=O C7H8O3
C 1.618 1.854 3.339
O 0.860 1.785 2.125
C 0.838 0.569 1.557
O 1.401 -0.396 2.012
C 0.037 0.585 0.315
C -0.109 -0.533 -0.411
C -0.878 -0.584 -1.633
C -1.039 -1.699 -2.367
C -1.838 -1.672 -3.596
O -2.025 -2.637 -4.302
H 2.650 1.569 3.154
H 1.193 1.188 4.085
H 1.554 2.886 3.662
H -0.417 1.522 0.024
H 0.372 -1.441 -0.065
H -1.349 0.336 -1.966
H -0.594 -2.643 -2.082
H -2.275 -0.689 -3.850

Rotational constants (GHz): 8.248, 0.365, 0.350

COC(=O)/C=C\C=C/C=O, C7H8O3:

18
COC(=O)/C=C\C=C/C=O C7H8O3
C 3.676 0.582 -1.007
O 2.634 -0.387 -0.851
C 1.467 0.121 -0.420
O 1.306 1.294 -0.182
C 0.467 -0.962 -0.298
C -0.807 -0.813 0.111
C -1.436 0.433 0.510
C -2.719 0.555 0.912
C -3.696 -0.535 1.013
O -4.838 -0.352 1.377
H 4.539 0.027 -1.357
H 3.886 1.065 -0.057
H 3.383 1.337 -1.732
H 0.824 -1.945 -0.570
H -1.405 -1.713 0.139
H -0.814 1.315 0.476
H -3.103 1.527 1.192
H -3.362 -1.549 0.743

Rotational constants (GHz): 6.476, 0.444, 0.417

CN(CO)C(=O)C[Si](C)(C)C, C7H17NO2Si:

28
CN(CO)C(=O)C[Si](C)(C)C C7H17NO2Si
C -0.201 -1.686 1.847
N 1.068 -1.310 1.255
C 1.973 -2.393 0.920
O 1.836 -2.825 -0.409
C 1.327 -0.130 0.618
O 2.303 -0.044 -0.128
C 0.410 1.040 0.806
Si -0.756 1.245 -0.676
C -1.632 -0.370 -1.015
C 0.257 1.743 -2.155
C -1.994 2.572 -0.241
H -0.747 -2.363 1.187
H -0.817 -0.814 2.028
H -0.028 -2.187 2.798
H 2.990 -2.056 1.114
H 1.733 -3.239 1.558
H 2.184 -2.100 -0.939
H 1.047 1.926 0.819
H -0.149 1.011 1.739
H -0.920 -1.183 -1.173
H -2.241 -0.284 -1.916
H -2.294 -0.654 -0.196
H -0.361 1.801 -3.052
H 1.057 1.024 -2.329
H 0.720 2.719 -2.001
H -2.593 2.291 0.626
H -1.495 3.514 -0.013
H -2.677 2.752 -1.073

Rotational constants (GHz): 1.535, 0.579, 0.539

Cl/C=C/OCBr, C3H4BrClO:

10
Cl/C=C/OCBr C3H4BrClO
Cl -1.308 1.793 2.145
C -0.463 0.756 1.059
C -0.949 0.540 -0.162
O -0.403 -0.261 -1.121
C 0.702 -1.014 -0.781
Br 2.355 0.040 -0.691
H 0.459 0.356 1.445
H -1.855 1.007 -0.512
H 0.864 -1.731 -1.574
H 0.598 -1.486 0.192

Rotational constants (GHz): 3.906, 0.744, 0.646

Cl/C=C\OCBr, C3H4BrClO:

10
Cl/C=C\OCBr C3H4BrClO
Cl 0.957 2.645 1.049
C 0.834 0.983 1.454
C 0.268 0.086 0.654
O -0.258 0.428 -0.554
C -0.851 -0.608 -1.249
Br 0.456 -1.890 -1.954
H 1.247 0.697 2.405
H 0.219 -0.958 0.936
H -1.522 -1.198 -0.630
H -1.351 -0.185 -2.109

Rotational constants (GHz): 6.733, 0.583, 0.576